# Calculated acidities (gas phase, 298.15 K, machine-learned potential, ±0.02 eV)

## O=C(O)Cc1cc(-c2ccco2)no1

ion formed: atom; deprotonation enthalpy (eV)
O=C([O-])Cc1cc(-c2ccco2)no1: O; 14.438
O=C(O)[CH-]c1cc(-c2ccco2)no1: C; 14.660

## O=C(O)Cc1cc(C2CO2)on1

O=C([O-])Cc1cc(C2CO2)on1: O; 14.546
O=C(O)[CH-]c1cc(C2CO2)on1: C; 14.935